**Tautomers, computed (gas phase, 298.15 K, machine-learned potential, ±0.3 kcal/mol)**

{"tautomer_a": "SC=CC1CC1", "tautomer_b": "S=CCC1CC1", "delta_h_a_to_b_kcal_per_mol": 1.6, "delta_g_a_to_b_kcal_per_mol": 1.5, "b_at_equilibrium": 7}